Effects of one substituent (calculated, isolated molecules, 298.15 K, machine-learned potential, ±0.02 eV):

**Bond dissociation enthalpy**

substituent	molecule	product	bond dissociation enthalpy (eV)
allyl	C=CCCC(CO)S(C)(=O)=O	C=CCCC(C[O])S(C)(=O)=O + [H]	4.629
H	CC(CO)S(C)(=O)=O	CC(C[O])S(C)(=O)=O + [H]	4.635
4-chlorophenyl	CS(=O)(=O)C(CO)Cc1ccc(Cl)cc1	CS(=O)(=O)C(C[O])Cc1ccc(Cl)cc1 + [H]	4.662
methoxymethyl	COCCC(CO)S(C)(=O)=O	COCCC(C[O])S(C)(=O)=O + [H]	4.669
hydroxy	CS(=O)(=O)C(CO)CO	CS(=O)(=O)C(C[O])CO + [H]	4.690

substituent	molecule	product	bond dissociation enthalpy (eV)
ethyl	CCCC(CC=O)OC(F)(F)F	CCCC(C[C]=O)OC(F)(F)F + [H]	3.894
4-methylphenyl	Cc1ccc(CC(CC=O)OC(F)(F)F)cc1	Cc1ccc(CC(C[C]=O)OC(F)(F)F)cc1 + [H]	3.899
isopropenyl	C=C(C)CC(CC=O)OC(F)(F)F	C=C(C)CC(C[C]=O)OC(F)(F)F + [H]	3.901
acetoxy	CC(=O)OCC(CC=O)OC(F)(F)F	CC(=O)OCC(C[C]=O)OC(F)(F)F + [H]	3.902
hydroxymethyl	O=CCC(CCO)OC(F)(F)F	O=[C]CC(CCO)OC(F)(F)F + [H]	3.942

**Deprotonation enthalpy**

substituent	molecule	product	deprotonation enthalpy (eV)
dihydroxyboryl	CC(O)(O)B(O)O	CC([O-])(O)B(O)O	15.358
methoxy	COC(C)(O)O	COC(C)([O-])O	15.400
hydroxymethyl	CC(O)(O)CO	CC([O-])(O)CO	15.421
isopropenyl	C=C(C)C(C)(O)O	C=C(C)C(C)([O-])O	15.657
amino	CC(N)(O)O	CC(N)([O-])O	15.675